**Geometry and vibrations (computed, gas phase, Å, at the energy minimum)**

COC(=O)[C@@H]1CCCS[C@H]2CCCC[C@@H]21, C12H20O2S

35
C12H20O2S
H -1.120 -2.417 1.311
H 2.178 1.883 -1.248
C -0.235 -1.830 1.069
C -1.973 -1.025 -0.562
H -0.739 1.218 1.418
H -4.068 -1.416 -2.093
C 1.314 2.882 0.464
C 0.967 -2.773 0.997
C -0.495 -1.096 -0.250
H -0.116 -1.120 1.891
H -0.735 3.552 0.572
H -3.546 -0.134 -3.223
O -2.174 -0.606 -1.826
H 1.515 0.310 1.266
H -4.037 0.270 -1.553
H 0.950 -3.430 1.870
H 0.854 -3.414 0.119
C 2.337 -2.111 0.955
H 0.137 0.568 -1.424
H -0.240 2.991 -1.016
H 1.725 3.853 0.185
H 3.112 -2.868 0.838
H -0.048 -1.677 -1.060
S 2.618 -0.938 -0.396
C 1.538 0.404 0.175
C -0.151 2.789 0.056
H 3.173 1.804 0.200
H 2.536 -1.583 1.890
C 0.105 0.323 -0.358
H -1.764 1.365 0.002
C 2.145 1.764 -0.161
C -3.550 -0.465 -2.191
H 1.389 2.807 1.553
C -0.726 1.404 0.339
O -2.876 -1.284 0.191

Frequencies (harmonic, cm-1): 52, 65, 91, 113, 124, 161, 189, 204, 213, 226, 286, 297, 320, 336, 343, 376, 389, 446, 450, 480, 496, 588, 682, 700, 756, 792, 803, 839, 841, 868, 877, 885, 919, 955, 971, 978, 1015, 1038, 1057, 1072, 1081, 1092, 1109, 1117, 1124, 1176, 1185, 1187, 1213, 1222, 1234, 1244, 1245, 1266, 1283, 1306, 1318, 1327, 1329, 1346, 1348, 1371, 1378, 1378, 1387, 1394, 1396, 1418, 1466, 1478, 1485, 1487, 1492, 1494, 1496, 1506, 1507, 1509, 1789, 3014, 3015, 3018, 3022, 3024, 3027, 3034, 3035, 3039, 3053, 3062, 3070, 3073, 3076, 3081, 3091, 3098, 3100, 3142, 3176
Zero-point energy: 194.0 kcal/mol
Entropy at 298.15 K (vibrations below 60 cm^-1 counted as 60): 503.3 J/(mol K)
Rotational constants (GHz): 0.663, 0.455, 0.318

OCC[C@@H]1CCC=C[C@@H]1CCl, C9H15ClO

26
C9H15ClO
O -2.166 -1.801 -2.087
H -1.053 2.727 1.906
H 2.540 -1.709 0.820
H 0.188 0.937 2.968
H 0.997 2.154 0.725
H -1.154 -0.934 0.172
H -1.844 0.341 -0.820
C 1.544 -1.286 0.675
H 0.339 1.254 -1.340
H 1.744 -0.762 -1.414
Cl -1.459 3.245 -0.339
C 1.071 -0.664 1.954
H 0.895 -2.131 0.423
C 0.277 0.557 -0.501
C -0.971 -0.303 -0.701
H 1.216 -1.221 2.872
C 0.217 1.388 0.791
H -1.938 1.437 1.079
H -2.135 -2.363 -2.863
H -0.115 -1.934 -1.829
C -1.097 2.121 1.005
C 0.488 0.536 2.006
H -0.659 -0.563 -2.808
H 2.405 0.418 -0.301
C -0.897 -1.177 -1.933
C 1.567 -0.266 -0.459

Frequencies (harmonic, cm-1): 55, 94, 102, 123, 156, 184, 231, 266, 286, 307, 359, 416, 435, 477, 561, 586, 672, 763, 777, 784, 820, 878, 919, 942, 954, 987, 1011, 1034, 1052, 1076, 1091, 1111, 1112, 1136, 1189, 1194, 1222, 1241, 1255, 1267, 1274, 1319, 1324, 1344, 1352, 1372, 1374, 1386, 1413, 1434, 1460, 1482, 1493, 1504, 1512, 1533, 1699, 2998, 3005, 3016, 3032, 3039, 3044, 3050, 3066, 3086, 3088, 3097, 3141, 3149, 3169, 3855
Zero-point energy: 143.3 kcal/mol
Entropy at 298.15 K (vibrations below 60 cm^-1 counted as 60): 442.6 J/(mol K)
Rotational constants (GHz): 0.973, 0.755, 0.493

CO/C(COC(C)=O)=N/Cc1ccc(OC)cc1, C13H17NO4

35
C13H17NO4
C 2.539 -0.242 -1.473
O -3.266 1.383 1.588
C -2.345 -0.724 1.984
C -0.556 -2.467 -0.696
C 0.637 0.824 -0.448
H 0.838 1.352 2.699
C 2.211 -0.357 0.909
O 3.331 -0.614 -2.516
H -4.207 3.127 1.274
O -1.424 -1.565 1.291
C -3.185 2.796 1.415
H -0.272 1.399 -0.549
C -2.091 0.755 1.771
C -1.551 -1.552 -0.057
O -2.372 -0.879 -0.624
H 2.540 -0.706 1.880
H -2.220 -0.975 3.035
C 2.957 -0.675 -0.211
H -2.577 3.036 0.546
N -1.000 1.393 1.787
H 3.662 -0.589 -4.494
H 3.862 -1.260 -0.136
H 0.096 -0.239 2.609
H -0.686 -3.477 -0.313
H -2.741 3.263 2.292
H 1.030 0.854 -2.553
C 0.243 0.696 2.060
H 0.451 -2.136 -0.445
C 1.035 0.395 0.808
H -3.363 -0.940 1.671
H 2.883 0.885 -3.880
H -0.695 -2.452 -1.771
C 1.378 0.510 -1.591
H 1.940 -0.615 -4.056
C 2.919 -0.203 -3.804

Frequencies (harmonic, cm-1): 40, 42, 53, 63, 74, 88, 109, 131, 141, 167, 186, 205, 243, 251, 266, 294, 302, 316, 348, 366, 422, 431, 468, 502, 518, 557, 578, 606, 642, 661, 715, 733, 758, 826, 833, 845, 849, 873, 950, 979, 982, 1028, 1031, 1038, 1068, 1074, 1082, 1105, 1120, 1133, 1183, 1184, 1193, 1213, 1216, 1231, 1254, 1273, 1284, 1286, 1323, 1336, 1339, 1381, 1407, 1421, 1451, 1478, 1480, 1480, 1483, 1484, 1490, 1506, 1506, 1512, 1518, 1554, 1630, 1665, 1740, 1806, 3016, 3020, 3056, 3056, 3061, 3088, 3088, 3135, 3137, 3150, 3157, 3167, 3171, 3179, 3201, 3203, 3220
Zero-point energy: 180.8 kcal/mol
Entropy at 298.15 K (vibrations below 60 cm^-1 counted as 60): 576.7 J/(mol K)
Rotational constants (GHz): 0.742, 0.254, 0.241

CO/C(COC(C)=O)=N\Cc1ccc(OC)cc1, C13H17NO4

35
C13H17NO4
C 0.079 0.158 2.662
H 0.694 2.293 4.255
H 0.595 0.353 -3.176
H -3.605 -0.474 -3.171
C -0.129 1.639 4.537
C -0.346 0.267 -1.255
H 1.231 -0.827 4.187
C -0.425 0.008 -5.430
H 0.208 0.915 5.278
C 2.601 -0.594 1.296
C 1.398 -0.277 3.262
H 0.320 -0.744 -5.162
H 3.433 -2.495 0.783
C -1.534 0.186 0.969
C -2.691 -0.193 -1.240
O -1.615 -0.163 -4.690
O 2.065 -1.173 2.396
C -0.334 0.199 -2.649
C 2.998 -1.628 0.293
C -1.517 0.072 -0.534
N -0.278 -0.277 1.536
H 2.024 0.591 3.467
C -1.515 -0.067 -3.334
H -1.741 1.219 1.263
O -0.695 1.001 3.396
H 2.091 -1.948 -0.219
H -0.002 1.003 -5.277
H -0.929 2.235 4.965
H 3.689 -1.197 -0.423
O 2.716 0.597 1.168
H -3.615 -0.355 -0.698
C -2.698 -0.262 -2.623
H 0.575 0.472 -0.726
H -2.350 -0.422 1.368
H -0.700 -0.111 -6.473

Frequencies (harmonic, cm-1): 9, 27, 39, 48, 72, 83, 95, 100, 118, 148, 180, 201, 209, 224, 255, 284, 290, 316, 339, 379, 424, 429, 478, 519, 523, 543, 586, 587, 618, 648, 695, 720, 768, 828, 832, 844, 859, 864, 946, 978, 995, 1013, 1031, 1052, 1068, 1079, 1087, 1112, 1127, 1133, 1177, 1183, 1184, 1194, 1212, 1227, 1258, 1260, 1283, 1288, 1320, 1333, 1336, 1382, 1405, 1428, 1452, 1476, 1479, 1482, 1482, 1487, 1487, 1506, 1514, 1517, 1518, 1557, 1631, 1666, 1761, 1807, 3015, 3018, 3041, 3055, 3061, 3071, 3085, 3117, 3127, 3142, 3154, 3164, 3168, 3180, 3184, 3203, 3215
Zero-point energy: 180.3 kcal/mol
Entropy at 298.15 K (vibrations below 60 cm^-1 counted as 60): 589.3 J/(mol K)
Rotational constants (GHz): 0.696, 0.211, 0.173

FC(F)c1nccc(C2CCC2)n1, C9H10F2N2

23
C9H10F2N2
C 0.372 1.811 -1.203
C -0.218 0.478 0.534
H -2.203 -2.088 0.491
H -0.912 1.550 2.277
C 0.890 1.925 -2.616
F 0.075 1.254 -3.465
H 1.486 -1.938 1.876
N 0.242 0.583 -0.716
C -0.358 2.849 0.654
H -0.450 -3.512 1.590
H -0.751 -0.855 2.105
H 1.450 -1.600 0.126
N 0.101 2.963 -0.597
H -0.585 3.773 1.169
H 0.176 -3.743 -0.053
C 0.851 -1.855 0.998
C -1.155 -1.936 0.245
H 0.954 2.963 -2.932
C -0.538 1.622 1.267
H -1.049 -1.701 -0.812
F 2.118 1.359 -2.707
C -0.367 -0.899 1.086
C -0.130 -3.004 0.682

Frequencies (harmonic, cm-1): 27, 44, 84, 99, 136, 169, 277, 283, 332, 358, 372, 486, 562, 578, 656, 698, 712, 753, 791, 829, 866, 867, 923, 942, 953, 988, 1009, 1012, 1048, 1059, 1112, 1118, 1132, 1152, 1210, 1212, 1240, 1258, 1258, 1264, 1279, 1285, 1292, 1390, 1396, 1411, 1458, 1481, 1492, 1498, 1517, 1604, 1632, 3069, 3072, 3073, 3075, 3125, 3131, 3135, 3144, 3183, 3209
Zero-point energy: 114.1 kcal/mol
Entropy at 298.15 K (vibrations below 60 cm^-1 counted as 60): 443.7 J/(mol K)
Rotational constants (GHz): 1.186, 0.553, 0.431